Reaction thermochemistry, computed (gas phase, 298.15 K, machine-learned potential, ±0.03 eV)

reaction	ΔH (eV)	Gibbs energy of reaction (eV)
CC(=O)OC1CN(C(=O)O)CCO1 + chlorine (ClCl) ⇌ CC(=O)OC1CN(C(=O)O)CC(Cl)O1 + hydrogen chloride (Cl)	-1.247	-1.262
CC(=O)OC1CN(C(=O)O)CCO1 + chlorine (ClCl) ⇌ CC(=O)OC1OCCN(C(=O)O)C1Cl + hydrogen chloride (Cl)	-1.198	-1.206
CC(=O)OC1CN(C(=O)O)CCO1 + water (O) ⇌ acetic acid (CC(=O)O) + O=C(O)N1CCOC(O)C1	0.071	-0.024
CC(=O)OC1CN(C(=O)O)CCO1 + methanol (CO) ⇌ COC(=O)N1CCOC(OC(C)=O)C1 + water (O)	-0.185	-0.151